Calculated geometry and vibrations (isolated molecules, Å, at the energy minimum)

C#C[C@H]1COCC[C@@H](CCO)C1, C10H16O2

28
C#C[C@H]1COCC[C@@H](CCO)C1
H 0.3141 1.1027 -2.4153
H -0.7529 -0.9748 -1.0435
H 0.3305 3.1476 0.4739
C 1.5751 -1.3838 -2.1803
C 1.7643 -2.1984 -3.0494
C 1.3076 -0.3702 -1.1583
C -1.5077 -0.3249 1.5665
H -1.9084 -1.8175 3.0455
H -2.3605 -0.6311 0.9522
C -0.4174 0.2711 0.6711
H 0.2994 -1.7020 0.1536
H -0.3269 3.2322 -1.1640
H 2.0777 1.1343 -2.4846
H -1.7014 2.0129 0.6062
H 2.1646 -0.3254 -0.4808
C 1.2261 1.0113 -1.8168
H -0.8053 -2.3588 1.7783
H 0.3064 -1.8351 3.7457
C -1.0763 -1.5072 2.4076
O 0.0345 -1.0984 3.1970
H -1.5242 1.1921 -0.9240
O 1.3148 2.0241 -0.8405
H 1.9410 -2.9228 -3.8048
C 0.0772 2.5542 -0.4035
H 0.4195 0.5641 1.3092
C 0.0659 -0.7626 -0.3478
C -0.9726 1.5117 -0.0357
H -1.8651 0.4549 2.2424

Harmonic vibrations (cm^-1): 31, 72, 93, 115, 142, 187, 220, 237, 273, 281, 328, 352, 379, 427, 474, 496, 517, 536, 601, 643, 649, 791, 829, 864, 898, 908, 941, 958, 986, 1025, 1056, 1068, 1091, 1100, 1129, 1137, 1158, 1186, 1193, 1243, 1258, 1272, 1280, 1285, 1312, 1331, 1336, 1345, 1371, 1392, 1393, 1407, 1413, 1423, 1455, 1476, 1487, 1497, 1510, 1519, 1537, 2167, 2996, 3012, 3015, 3017, 3023, 3026, 3043, 3047, 3055, 3062, 3078, 3090, 3094, 3098, 3463, 3858
Zero-point energy: 646.3 kJ/mol
Entropy at 298.15 K (vibrations below 60 cm^-1 counted as 60): 460.7 J/(mol K)
Rotational constants (GHz): 1.116, 0.647, 0.467

C#C[C@H]1COCC[C@H]1C(=O)OC, C9H12O3

24
C#C[C@H]1COCC[C@H]1C(=O)OC
H 0.6450 0.8692 1.7244
H -0.2125 -4.0734 0.3152
H -1.5093 -3.8949 -0.9007
O 0.6594 2.7057 -0.2707
C 0.0446 1.9688 -1.2997
H -1.7288 -3.2720 0.7589
C -1.6217 0.8155 0.1276
H 0.7679 1.7670 -2.1012
H 1.3455 -0.4084 -0.9547
C -1.0195 -3.4419 -0.0467
C 1.7603 2.0055 0.2841
C -0.5119 0.6289 -0.8077
O -0.5015 -2.1927 -0.5171
C 1.3319 0.6851 0.8983
H -0.7553 2.5903 -1.6943
O 0.3347 -1.8599 1.5396
H 2.1965 0.1575 1.3004
C 0.1551 -1.4792 0.4127
H -0.8789 0.0723 -1.6718
H -3.3189 1.0746 1.6076
H 2.5120 1.8322 -0.4981
C 0.6382 -0.1653 -0.1544
H 2.1908 2.6661 1.0324
C -2.5236 0.9491 0.9157

Harmonic vibrations (cm^-1): 45, 68, 107, 129, 144, 159, 194, 253, 297, 304, 338, 367, 423, 467, 526, 576, 635, 649, 660, 724, 786, 829, 863, 886, 936, 951, 999, 1033, 1062, 1070, 1130, 1146, 1186, 1190, 1215, 1221, 1236, 1272, 1285, 1313, 1329, 1345, 1379, 1392, 1411, 1424, 1479, 1484, 1496, 1498, 1508, 1510, 1799, 2174, 2974, 2979, 3025, 3064, 3066, 3067, 3114, 3119, 3120, 3149, 3180, 3463
Zero-point energy: 521.7 kJ/mol
Entropy at 298.15 K (vibrations below 60 cm^-1 counted as 60): 448.4 J/(mol K)
Rotational constants (GHz): 1.581, 0.680, 0.593

C#C[C@H]1COCC[C@H]2N[C@H](C#N)O[C@H]2C1, C11H14N2O2

29
C#C[C@H]1COCC[C@H]2N[C@H](C#N)O[C@H]2C1
H -0.5838 -1.1045 2.6383
C 0.9589 -0.1261 -1.0234
C 1.5762 1.9522 1.7959
N 0.5936 1.0759 2.4006
C 0.5742 -2.0916 -3.8843
O 1.8907 1.3387 0.5888
C -0.3569 -1.0159 1.5729
C -0.1768 -0.3253 -2.0298
H -0.3803 0.6291 -2.5259
H 0.0018 1.5608 3.0606
C 0.2289 -1.2896 -3.0540
H 0.8760 -2.7993 -4.6156
H -1.1763 0.9358 1.2286
H 1.8376 0.2350 -1.5565
C 0.6385 0.8956 0.0462
H 0.5873 -1.5393 1.4183
C -1.4779 -0.7633 -1.3555
C 1.0369 3.3290 1.5620
N 0.5668 4.3743 1.4034
H -2.2187 -1.0018 -2.1199
H 1.2212 -1.0844 -0.5803
C -0.1858 0.4747 1.2953
H -2.4253 -1.1749 0.9906
O -1.2733 -1.9078 -0.5555
H -1.8705 0.0629 -0.7555
H -1.6061 -2.7167 1.2415
H 2.4798 2.0291 2.3961
H 0.1475 1.7632 -0.4130
C -1.4844 -1.7160 0.8302

Harmonic vibrations (cm^-1): 20, 62, 93, 112, 167, 170, 202, 233, 242, 256, 308, 338, 361, 375, 413, 476, 498, 531, 554, 600, 641, 653, 657, 668, 760, 778, 820, 856, 875, 913, 919, 943, 972, 1015, 1017, 1029, 1058, 1099, 1108, 1126, 1146, 1153, 1172, 1195, 1215, 1240, 1282, 1284, 1312, 1316, 1341, 1349, 1360, 1368, 1378, 1382, 1405, 1410, 1424, 1434, 1443, 1474, 1502, 1502, 1517, 2176, 2272, 2986, 2988, 3013, 3020, 3031, 3041, 3078, 3080, 3094, 3102, 3110, 3132, 3464, 3558
Zero-point energy: 632.0 kJ/mol
Entropy at 298.15 K (vibrations below 60 cm^-1 counted as 60): 480.1 J/(mol K)
Rotational constants (GHz): 1.070, 0.398, 0.333

C#C[C@H]1COCCN[C@H]1N(CO)C(=O)Nc1cncnc1, C13H17N5O3

38
C#C[C@H]1COCCN[C@H]1N(CO)C(=O)Nc1cncnc1
H 3.8135 0.4244 0.2512
H 0.8434 1.1293 2.6477
C 0.5765 0.2586 0.6963
H -0.8543 -0.6749 -3.4409
H 3.6489 -1.9589 3.1598
H 1.7020 2.9084 1.5983
O -2.8447 -0.5978 0.9189
C -1.9226 -0.6384 -3.2523
H -4.6913 -0.5830 -4.9086
H 1.6436 0.6579 -1.8737
N -0.5828 -0.4722 1.2220
N -1.4632 -0.5839 -0.9095
H 0.2312 1.1356 0.1421
C 2.3349 -0.2914 2.3605
H 3.9333 1.3095 -1.2788
H -2.3043 0.7038 2.7982
O 2.5983 2.0952 0.0233
N -4.5970 -0.5445 -2.8541
C -2.3999 -0.5930 -1.9423
H 0.0419 -0.7561 3.1809
C 2.2971 2.0205 1.3960
C -0.8732 -0.5506 2.6374
H 3.2102 2.0693 1.9957
C 1.4846 0.7784 1.8375
H -0.4863 -0.7583 -1.1377
H 2.7080 -0.7383 -1.7304
C 3.2406 0.9523 -0.5162
H 1.6963 -1.3638 0.2382
C 2.2069 0.0474 -1.1635
N -2.7208 -0.6383 -4.3126
H -4.2399 -0.5235 -0.8144
C 3.0329 -1.1837 2.7750
C -1.7254 -0.5536 0.4303
N 1.2559 -0.6028 -0.2665
H -1.5602 -1.3818 2.7709
C -4.0287 -0.5879 -4.0544
O -1.4176 0.6364 3.1677
C -3.7876 -0.5502 -1.7919

Harmonic vibrations (cm^-1): 26, 30, 51, 68, 88, 100, 105, 118, 131, 157, 199, 223, 238, 244, 271, 303, 329, 342, 364, 384, 411, 416, 430, 449, 504, 514, 534, 592, 618, 630, 652, 664, 680, 714, 731, 739, 789, 800, 807, 848, 860, 876, 914, 917, 939, 964, 975, 985, 998, 1003, 1049, 1053, 1056, 1066, 1105, 1128, 1149, 1155, 1171, 1186, 1198, 1211, 1215, 1257, 1293, 1310, 1314, 1320, 1331, 1351, 1366, 1376, 1386, 1388, 1402, 1410, 1414, 1425, 1442, 1454, 1470, 1478, 1504, 1509, 1515, 1526, 1583, 1622, 1634, 1736, 2166, 3026, 3029, 3033, 3042, 3068, 3090, 3094, 3103, 3113, 3142, 3168, 3198, 3245, 3395, 3456, 3508, 3793
Zero-point energy: 813.2 kJ/mol
Entropy at 298.15 K (vibrations below 60 cm^-1 counted as 60): 589.5 J/(mol K)
Rotational constants (GHz): 0.536, 0.190, 0.155

C#C[C@H]1COCCN[C@@H]1N(CO)C(=O)Nc1cncnc1, C13H17N5O3

38
C#C[C@H]1COCCN[C@@H]1N(CO)C(=O)Nc1cncnc1
N 0.9640 1.5978 0.1219
O 1.4271 -2.6198 -0.2412
H 1.3359 -2.8900 2.0048
C -0.2042 -2.7507 -2.5988
H 1.3428 0.9452 2.0898
H -1.1585 0.9842 5.1779
H -2.6773 0.4781 1.0236
O -1.8719 2.3108 0.9370
H 0.3187 -3.4621 -1.9812
C -0.1744 -1.3849 -2.3092
H -1.5773 0.7178 -0.3405
C -1.0058 0.7823 4.1470
O 1.5412 -2.1449 2.5794
N -1.5420 -1.0090 -4.2356
H 3.1577 -1.8384 1.3390
N -0.8786 -3.2175 -3.6524
C -0.6281 0.2618 1.5586
H 0.6038 3.1134 1.5739
C -1.5118 -2.3309 -4.4137
C 1.1805 -1.4231 -0.2473
C 0.4582 2.9219 0.5044
C 2.3487 -1.2889 1.8148
C -1.0044 3.0999 0.1569
H -0.7538 -0.8142 1.4133
C -0.8455 0.5377 2.9784
N 0.4774 -0.7883 -1.2299
H -1.2976 4.1322 0.3408
H 2.7556 -0.5463 2.4952
N 1.6255 -0.5828 0.7708
C 0.8569 0.5909 1.1773
H 1.0279 3.6668 -0.0514
H -2.0558 -2.7177 -5.2639
H -1.1487 2.8780 -0.9077
H 1.9521 1.6687 -0.0908
C -1.7324 0.9268 0.7220
H 0.4526 0.2270 -1.1569
H -0.8855 0.5208 -3.0220
C -0.8728 -0.5527 -3.1842

Harmonic vibrations (cm^-1): 16, 27, 32, 62, 67, 86, 119, 125, 131, 148, 192, 239, 243, 250, 280, 298, 326, 353, 370, 394, 410, 416, 440, 490, 503, 527, 543, 548, 590, 630, 644, 665, 685, 708, 730, 738, 772, 798, 827, 862, 872, 889, 913, 915, 940, 963, 976, 989, 999, 1018, 1052, 1070, 1073, 1080, 1112, 1125, 1137, 1158, 1177, 1193, 1202, 1206, 1215, 1261, 1283, 1290, 1310, 1315, 1330, 1341, 1360, 1371, 1375, 1399, 1412, 1414, 1426, 1429, 1447, 1456, 1470, 1484, 1487, 1492, 1500, 1511, 1586, 1626, 1641, 1737, 2177, 2991, 3004, 3030, 3030, 3048, 3084, 3091, 3105, 3108, 3139, 3145, 3199, 3245, 3386, 3463, 3511, 3792
Zero-point energy: 812.6 kJ/mol
Entropy at 298.15 K (vibrations below 60 cm^-1 counted as 60): 590.6 J/(mol K)
Rotational constants (GHz): 0.443, 0.232, 0.180

C#C[C@H]1CS[C@H](/C=N\O)[C@]1(OC(F)(F)F)[Si](C)(C)CBr, C11H15BrF3NO2SSi

35
C#C[C@H]1CS[C@H](/C=N\O)[C@]1(OC(F)(F)F)[Si](C)(C)CBr
H -0.9062 -0.7077 3.2670
C -2.0625 -1.4755 1.0175
H -1.1065 2.5669 0.1696
H -1.8595 1.2105 -1.8177
C -1.3041 0.1466 2.7266
Si 0.0089 -0.3312 -1.2905
C 2.0283 -1.1951 1.3756
H 1.5681 1.3659 1.1479
H -2.0403 0.5903 0.7591
C -0.0367 2.4457 0.2867
H -2.2658 0.4305 3.1457
H -2.4715 -0.4263 -1.5082
F 2.6129 -0.8282 0.2243
C 0.2748 -2.1806 -1.4955
C -2.6094 -2.5395 0.8707
F 2.3819 -2.4447 1.6347
C 0.4848 1.3184 1.1258
O 2.0214 3.1978 -0.0732
Br 0.0753 -2.6458 -3.3843
H 2.2794 0.6517 -1.6427
O 0.6953 -1.1423 1.3242
H 1.2712 -2.5098 -1.2167
C -1.6626 0.1471 -1.9604
C -1.4267 -0.1786 1.2340
C -0.0087 -0.0518 0.6392
N 0.6476 3.3689 -0.2703
H 1.5019 0.1476 -3.1470
H -1.6744 -0.0475 -3.0338
S -0.1563 1.5469 2.8332
H -3.0859 -3.4793 0.7368
H -0.4608 -2.7718 -0.9585
C 1.3342 0.6237 -2.1789
F 2.5503 -0.4216 2.3295
H 2.3871 3.9692 -0.5119
H 1.0145 1.6493 -2.3585

Harmonic vibrations (cm^-1): 34, 41, 48, 54, 64, 72, 82, 96, 103, 117, 127, 136, 161, 169, 182, 196, 203, 204, 215, 227, 234, 261, 281, 325, 353, 367, 409, 440, 453, 499, 514, 545, 558, 585, 612, 625, 655, 658, 668, 668, 676, 708, 715, 722, 754, 769, 773, 810, 833, 837, 860, 875, 894, 930, 961, 969, 1033, 1043, 1066, 1084, 1109, 1121, 1160, 1165, 1190, 1213, 1246, 1253, 1291, 1295, 1302, 1312, 1321, 1340, 1355, 1408, 1433, 1460, 1464, 1469, 1475, 1491, 1695, 2175, 3033, 3041, 3059, 3088, 3103, 3114, 3121, 3126, 3149, 3152, 3157, 3173, 3179, 3457, 3842
Zero-point energy: 658.5 kJ/mol
Entropy at 298.15 K (vibrations below 60 cm^-1 counted as 60): 680.6 J/(mol K)
Rotational constants (GHz): 0.322, 0.171, 0.163